Bond lengths and angles, computed (isolated molecules, atoms numbered as in the SMILES, hydrogens last):

COB(O)c1nnsc1C(N)=O:

bond: length (Å)
- C1-O2: 1.431
- O2-B3: 1.358
- B3-O4: 1.352
- B3-C5: 1.571
- C5:N6: 1.378
- N6:N7: 1.290
- N7:S8: 1.662
- S8:C9: 1.693
- C9-C10: 1.495
- C10-N11: 1.344
- C10=O12: 1.220
- C9:C5: 1.381
- C1-H13: 1.087
- C1-H14: 1.087
- C1-H15: 1.085
- O4-H16: 0.965
- N11-H17: 1.009
- N11-H18: 1.004

angle: value (degrees)
- C1-O2-B3: 118.8
- O2-B3-O4: 120.1
- O2-B3-C5: 121.2
- O4-B3-C5: 118.6
- B3-C5-N6: 112.8
- B3-C5-C9: 135.1
- N6-C5-C9: 112.1
- C5-N6-N7: 114.8
- N6-N7-S8: 111.6
- N7-S8-C9: 93.4
- S8-C9-C10: 116.4
- S8-C9-C5: 108.2
- C10-C9-C5: 135.4
- C9-C10-N11: 117.0

COB(O)n1c(O)nnc1CN(C)C(=O)c1cocn1:

bond: length (Å)
- C1-O2: 1.425
- O2-B3: 1.339
- B3-O4: 1.352
- B3-N5: 1.475
- N5:C6: 1.365
- C6-O7: 1.345
- C6:N8: 1.291
- N8:N9: 1.396
- N9:C10: 1.301
- C10-C11: 1.491
- C11-N12: 1.454
- N12-C13: 1.454
- N12-C14: 1.355
- C14=O15: 1.225
- C14-C16: 1.485
- C16:C17: 1.354
- C17:O18: 1.360
- O18:C19: 1.352
- C19:N20: 1.288
- C10:N5: 1.392
- N20:C16: 1.396
- C1-H21: 1.088
- C1-H22: 1.085
- C1-H23: 1.088
- O4-H24: 0.961
- O7-H25: 0.963
- C11-H26: 1.086
- C11-H27: 1.091
- C13-H28: 1.083
- C13-H29: 1.089
- C13-H30: 1.090
- C17-H31: 1.072
- C19-H32: 1.075

angle: value (degrees)
- C1-O2-B3: 120.9
- O2-B3-O4: 122.9
- O2-B3-N5: 115.7
- O4-B3-N5: 121.4
- B3-N5-C6: 127.7
- B3-N5-C10: 130.6
- C6-N5-C10: 101.7
- N5-C6-O7: 120.1
- N5-C6-N8: 114.0
- O7-C6-N8: 125.9
- C6-N8-N9: 105.4
- N8-N9-C10: 107.8
- N9-C10-C11: 123.1
- N9-C10-N5: 111.0

COB(OB(O)O)c1sc(C(F)(F)F)nc1[C@H](N)CO:

bond: length (Å)
- C1-O2: 1.425
- O2-B3: 1.348
- B3-O4: 1.373
- O4-B5: 1.360
- B5-O6: 1.370
- B5-O7: 1.359
- B3-C8: 1.556
- C8:S9: 1.718
- S9:C10: 1.705
- C10-C11: 1.502
- C11-F12: 1.331
- C11-F13: 1.337
- C11-F14: 1.331
- C10:N15: 1.303
- N15:C16: 1.368
- C16-C17: 1.500
- C17-N18: 1.456
- C17-C19: 1.533
- C19-O20: 1.417
- C16:C8: 1.381
- C1-H21: 1.088
- C1-H22: 1.085
- C1-H23: 1.088
- O6-H24: 0.959
- O7-H25: 0.959
- C17-H26: 1.091
- N18-H27: 1.013
- N18-H28: 1.013
- C19-H29: 1.090
- C19-H30: 1.094
- O20-H31: 0.962

angle: value (degrees)
- C1-O2-B3: 120.4
- O2-B3-O4: 121.0
- O2-B3-C8: 116.8
- O4-B3-C8: 122.1
- B3-O4-B5: 132.6
- O4-B5-O6: 120.8
- O4-B5-O7: 119.4
- O6-B5-O7: 119.8
- B3-C8-S9: 119.5
- B3-C8-C16: 131.7
- S9-C8-C16: 108.8
- C8-S9-C10: 89.6
- S9-C10-C11: 122.5
- S9-C10-N15: 116.0